Geometry (calculated, gas phase, Å, at the energy minimum)

**C=CCC[C@@](O)(C#N)C1CCC1, C10H15NO**

27
C=CCC[C@@](O)(C#N)C1CCC1 C10H15NO
H -0.3326 1.1935 -3.1673
H -3.3860 0.5785 3.1275
H 1.0160 -1.4905 0.6942
C -0.1762 0.1016 -0.0963
O -1.5304 0.4581 -0.3030
C -0.4258 -1.0316 2.2193
C 1.9371 -0.2907 -1.6504
C 0.4834 1.0798 -2.4597
C 0.4137 -0.1090 -1.4806
C -0.0263 -1.1703 0.7479
H -0.6327 -1.9341 0.2566
H 2.3258 -1.3055 -1.6962
C 0.5326 1.2186 0.5812
N 1.0862 2.0725 1.1317
H 0.1843 -0.2621 2.6955
H -2.5885 -1.4658 2.0910
H 2.4850 0.2726 -0.8943
H -1.6453 1.1686 3.3374
H 0.6280 2.0172 -1.9229
C -2.3285 0.4028 2.9929
C 1.8284 0.5124 -2.9670
C -1.8766 -0.7197 2.4305
H -0.1934 -1.9765 2.7152
H 1.6855 -0.1464 -3.8218
H -0.1307 -0.9415 -1.9293
H -1.9555 0.5478 0.5578
H 2.6226 1.2196 -3.1898

Rotational constants (GHz): 1.874, 0.560, 0.544

**C=CCC[C@@](O)(C#N)CC, C8H13NO**

23
C=CCC[C@@](O)(C#N)CC C8H13NO
C 1.5113 -2.5240 1.1677
H -0.6690 2.8751 -2.8353
O 1.1687 0.3297 -0.6186
H -1.5939 0.6948 1.2462
H -0.1516 2.5532 -0.4150
C -0.3431 1.9051 -2.4651
H 0.7258 1.8106 -2.6384
C -0.5513 0.3987 1.1191
H -0.8528 1.1355 -3.0441
C 1.0824 -1.4287 1.7978
N -1.5022 -1.5433 -1.5634
H -0.6830 -0.8690 2.8289
H -0.9702 -1.7092 1.3149
H 0.0697 1.1629 1.5905
C -0.6616 1.7747 -0.9845
C -0.3409 -0.9585 1.7959
H 2.5486 -2.8240 1.2029
H 1.7949 -0.8203 2.3466
H 1.4821 -0.4795 -0.1985
H 0.8275 -3.1483 0.6067
C -0.9376 -0.6664 -1.0627
H -1.7328 1.8877 -0.8125
C -0.2211 0.4432 -0.3791

Rotational constants (GHz): 2.107, 0.886, 0.822

**C=CCC[C@@](O)(C#N)[N+](=O)[O-], C6H8N2O3**

19
C=CCC[C@@](O)(C#N)[N+](=O)[O-] C6H8N2O3
H 2.8918 1.7450 -0.0926
H -2.1890 -0.0773 -0.7203
O 1.3649 -1.2865 1.5385
O 1.1896 -1.8092 -0.5629
H -0.7908 1.8026 0.1232
C 1.0027 1.2588 -0.8889
N 0.7622 -1.3764 0.4840
C 1.8195 1.7621 0.0346
H -0.9279 1.7574 -1.6278
H -0.8151 -0.7415 -1.5935
H -0.3590 -0.5488 2.3424
C -1.1014 -0.1505 -0.7252
N -2.0634 -3.2214 0.5726
C -1.4653 -2.2328 0.5480
C -0.7345 -0.9429 0.5205
H 1.4305 2.2024 0.9435
C -0.4903 1.2502 -0.7657
H 1.4206 0.8122 -1.7848
O -0.9451 -0.2033 1.6542

Rotational constants (GHz): 1.766, 0.914, 0.799

**C=CCC[C@@](O)(S)C#N, C6H9NOS**

18
C=CCC[C@@](O)(S)C#N C6H9NOS
C -0.6140 0.3746 -0.6149
H 0.1308 0.6981 -1.3404
C 0.1591 -2.5037 -0.1650
C -1.5185 1.5143 -0.2643
H -2.0148 3.5586 -0.3907
C -1.3376 2.7673 -0.6774
H -2.3615 1.2846 0.3793
C 0.0852 -0.1691 0.6304
H 2.5523 -1.6822 -0.7411
S 1.7823 -2.0158 1.8472
H 0.7243 0.6020 1.0631
H -0.5066 3.0294 -1.3193
C 0.9744 -1.3724 0.3352
O 1.9112 -0.9735 -0.6308
N -0.4706 -3.3848 -0.5706
H -0.6441 -0.4610 1.3857
H -1.1956 -0.4285 -1.0752
H 2.3435 -0.8381 2.1487

Rotational constants (GHz): 2.218, 0.744, 0.656

**CC#C[C@@](O)(C#N)CC(=O)O, C7H7NO3**

18
CC#C[C@@](O)(C#N)CC(=O)O C7H7NO3
H 1.2504 -1.1793 0.0531
H 0.4931 4.2430 -0.7799
O -1.3297 -2.5414 1.3785
C -0.0769 1.1120 -0.4589
C -0.6708 -0.1617 -0.0448
C -0.1604 -2.3064 1.1907
N -1.3957 -1.5303 -2.1907
C 1.0369 3.4080 -1.2164
H 2.0746 3.4671 -0.8955
H 1.0038 3.5047 -2.2994
H 0.3782 -3.9909 1.7775
C 0.3901 -0.9976 0.6932
C -1.0919 -0.9101 -1.2636
H -2.0936 -0.7528 1.0915
H 0.7258 -0.4208 1.5556
O 0.8076 -3.1960 1.4340
C 0.4390 2.1451 -0.8002
O -1.7805 0.1075 0.7753

Rotational constants (GHz): 1.865, 0.624, 0.568